# Tautomers, computed (isolated molecules, 298.15 K, ±0.6 kcal/mol)

tautomer A: tautomer B; ΔH (A to B) (kcal/mol); ΔG (A to B) (kcal/mol)
CC(=O)NN1CCC(OC(C)=O)CC1: C=C(O)NN1CCC(OC(C)=O)CC1; 19.1; 20.1
CC(=O)NN1CCC(OC(C)=O)CC1: C=C(O)OC1CCN(N=C(C)O)CC1; 29.8; 31.6
CC(=O)NN1CCC(OC(C)=O)CC1: C=C(O)OC1CCN(NC(C)=O)CC1; 24.5; 25.2
CC(=O)NN1CCC(OC(C)=O)CC1: CC(=O)OC1CCN(N=C(C)O)CC1; 1.9; 2.7